Computed geometry (gas phase, Å, at the energy minimum)

16
C4H8N2O2
H -0.0746 -0.0368 -2.2317
H 1.4498 -2.5373 0.8399
C -0.2209 0.1971 -1.1842
C 0.9912 -0.7315 1.8857
H -2.6323 0.9608 -2.2709
O 0.8036 -0.4327 3.0288
H -2.4768 2.5066 -1.8143
H -0.6853 2.1017 -0.4111
C -1.2249 1.2440 -0.8150
H 2.4484 -2.1866 2.2792
N 0.5172 -0.4701 -0.3874
C 1.9635 -1.7651 1.4062
H -1.8480 0.8649 -0.0008
N -1.9549 1.6637 -2.0066
O 0.2491 -0.0630 0.9425
H 2.6949 -1.3158 0.7397
SMILES: CC(=O)O/N=C\CN

24
C10H11NO2
C 2.1700 0.5300 -2.3102
C 1.6584 1.1140 -3.4657
C -0.0160 -0.3507 -1.7728
O 0.4417 -1.4852 3.8588
H -0.0927 1.4194 -4.6678
H -1.5693 0.1237 -3.1722
O -0.8942 -0.1235 2.6193
N -0.6145 -0.9705 1.5161
H 3.2176 0.6376 -2.0669
C 0.3111 0.9692 -3.7721
C 1.3368 -0.1945 -1.4678
H -0.5223 1.3871 4.6435
H -1.8009 0.2503 5.0488
C -1.0806 -0.4332 0.4604
H -0.1976 0.0687 5.7985
C -0.7282 0.3496 4.8960
C -0.2963 -0.5513 3.7759
C -0.9064 -1.1414 -0.8433
C -0.5213 0.2399 -2.9275
H 2.3065 1.6763 -4.1226
H -1.8842 -1.2828 -1.3064
H -1.5713 0.5369 0.4892
H 1.7333 -0.6460 -0.5671
H -0.4797 -2.1237 -0.6439
SMILES: CC(=O)O/N=C/Cc1ccccc1

11
C3H4FNO2
H -0.2139 0.6762 2.2224
C 1.4688 -1.1912 -1.6814
O 0.3038 -0.1024 -0.1820
H -1.8518 1.2693 1.8492
C -0.8609 1.0871 1.4508
H -0.4173 2.0175 1.1040
N 0.2955 -1.0001 -1.2546
C -0.9665 0.1198 0.3113
O -1.9546 -0.3868 -0.1172
H 1.6343 -1.8607 -2.5098
F 2.5624 -0.6286 -1.1927
SMILES: CC(=O)O/N=C\F

12
C3H5NO2S
C -1.4436 -0.7334 -1.3644
H -0.4296 0.9247 1.9031
C 1.1624 0.1585 0.7063
H 0.3587 -2.0951 -1.7691
O 2.2801 -0.2113 0.9108
S -0.8586 -2.0602 -2.3226
H -2.4631 -0.4348 -1.5663
N -0.8555 -0.0528 -0.4546
H 1.1641 1.7000 2.1261
C 0.4681 1.2839 1.4067
O 0.4606 -0.5195 -0.2667
H 0.1564 2.0400 0.6907
SMILES: CC(=O)O/N=C\S